**Computed enthalpies of homolysis (isolated molecules, 298.15 K, some bonds left out, ±0.02 eV)**

CC(C)C1CSCO1:

bond: radicals formed; enthalpy of homolysis (eV)
C-C: C[CH]C + [CH]1CSCO1; 3.716
C-C: [CH3] + C[CH]C1CSCO1; 3.887
C-H: CC(C)C1CS[CH]O1 + [H]; 3.945
C-H: CC(C)C1[CH]SCO1 + [H]; 4.014
C-H: CC(C)[C]1CSCO1 + [H]; 4.113
C-H: C[C](C)C1CSCO1 + [H]; 4.241
C-H: [CH2]C(C)C1CSCO1 + [H]; 4.423

CC(C)C1NCC1Br:

C-Br: CC(C)C1[CH]CN1 + [Br]; 3.185
C-C: C[CH]C + BrC1[CH]NC1; 3.612
C-C: [CH3] + C[CH]C1NCC1Br; 3.846
C-H: CC(C)[C]1NCC1Br + [H]; 3.918
C-H: CC(C)C1N[CH]C1Br + [H]; 3.979
N-H: CC(C)C1[N]CC1Br + [H]; 4.078
C-H: C[C](C)C1NCC1Br + [H]; 4.193
C-H: CC(C)C1NC[C]1Br + [H]; 4.337
C-H: [CH2]C(C)C1NCC1Br + [H]; 4.432

CC(C)C1NCCC1S(=O)(=O)NC1CCCS1:

N-S: CC(C)C1NCCC1[S](=O)=O + [NH]C1CCCS1; 3.118
C-S: CC(C)C1[CH]CCN1 + O=[S](=O)NC1CCCS1; 3.177
C-C: C[CH]C + O=S(=O)(NC1CCCS1)C1[CH]NCC1; 3.442
C-N: CC(C)C1NCCC1S([NH])(=O)=O + [CH]1CCCS1; 3.568
C-C: [CH3] + C[CH]C1NCCC1S(=O)(=O)NC1CCCS1; 3.844
C-H: CC(C)[C]1NCCC1S(=O)(=O)NC1CCCS1 + [H]; 3.873
C-H: CC(C)C1NCCC1S(=O)(=O)N[C]1CCCS1 + [H]; 3.926
C-H: CC(C)C1N[CH]CC1S(=O)(=O)NC1CCCS1 + [H]; 3.992
N-H: CC(C)C1[N]CCC1S(=O)(=O)NC1CCCS1 + [H]; 4.052
C-H: CC(C)C1NCCC1S(=O)(=O)NC1CC[CH]S1 + [H]; 4.072
C-H: C[C](C)C1NCCC1S(=O)(=O)NC1CCCS1 + [H]; 4.191
C-H: CC(C)C1NC[CH]C1S(=O)(=O)NC1CCCS1 + [H]; 4.221
C-H: CC(C)C1NCCC1S(=O)(=O)NC1[CH]CCS1 + [H]; 4.287
C-H: CC(C)C1NCC[C]1S(=O)(=O)NC1CCCS1 + [H]; 4.291
C-H: CC(C)C1NCCC1S(=O)(=O)NC1C[CH]CS1 + [H]; 4.317
N-H: CC(C)C1NCCC1S(=O)(=O)[N]C1CCCS1 + [H]; 4.317
C-H: [CH2]C(C)C1NCCC1S(=O)(=O)NC1CCCS1 + [H]; 4.414

CC(C)C1NCCCS1:

C-C: C[CH]C + [CH]1NCCCS1; 3.448
C-C: [CH3] + C[CH]C1NCCCS1; 3.803
C-H: CC(C)[C]1NCCCS1 + [H]; 3.915
C-H: CC(C)C1NCC[CH]S1 + [H]; 4.037
N-H: CC(C)C1[N]CCCS1 + [H]; 4.093
C-H: C[C](C)C1NCCCS1 + [H]; 4.172
C-H: CC(C)C1NC[CH]CS1 + [H]; 4.287
C-H: [CH2]C(C)C1NCCCS1 + [H]; 4.420

CC(C)C1OSCC1C:

C-C: C[CH]C + CC1[CH]OSC1; 3.699
C-C: CC(C)C1[CH]CSO1 + [CH3]; 3.817
C-C: [CH3] + C[CH]C1OSCC1C; 3.825
C-H: CC(C)C1OS[CH]C1C + [H]; 3.928
C-H: CC(C)[C]1OSCC1C + [H]; 4.087
C-H: C[C]1CSOC1C(C)C + [H]; 4.168
C-H: C[C](C)C1OSCC1C + [H]; 4.198
C-H: [CH2]C1CSOC1C(C)C + [H]; 4.404
C-H: [CH2]C(C)C1OSCC1C + [H]; 4.408

CC(C)C1SC1CN:

C-C: CC(C)C1[CH]S1 + [CH2]N; 3.727
C-C: C[CH]C + NCC1[CH]S1; 3.971
C-H: CC(C)[C]1SC1CN + [H]; 4.341
C-H: CC(C)C1S[C]1CN + [H]; 4.351
N-H: CC(C)C1SC1C[NH] + [H]; 4.354
C-H: [CH2]C(C)C1SC1CN + [H]; 4.434

CC(C)C=Cc1cnnnc1Cc1cccc2c(CCF)n[nH]c12:

C-C: [CH3] + C[CH]C=Cc1cnnnc1Cc1cccc2c(CCF)n[nH]c12; 3.040
C-H: C[C](C)C=Cc1cnnnc1Cc1cccc2c(CCF)n[nH]c12 + [H]; 3.371
C-H: CC(C)C=Cc1cnnnc1[CH]c1cccc2c(CCF)n[nH]c12 + [H]; 3.500
C-C: [CH2]c1n[nH]c2c(Cc3nnncc3C=CC(C)C)cccc12 + [CH2]F; 3.509
C-C: CC(C)C=Cc1[c]nnnc1 + [CH2]c1cccc2c(CCF)n[nH]c12; 3.846
C-H: CC(C)C=Cc1cnnnc1Cc1cccc2c([CH]CF)n[nH]c12 + [H]; 3.913
N-H: CC(C)C=Cc1cnnnc1Cc1cccc2c1[N]N=C2CCF + [H]; 4.162
C-C: [CH2]c1nnncc1C=CC(C)C + FCCc1n[nH]c2[c]cccc12; 4.275
C-H: CC(C)C=Cc1cnnnc1Cc1cccc2c(C[CH]F)n[nH]c12 + [H]; 4.371
C-H: CC(C)C=[C]c1cnnnc1Cc1cccc2c(CCF)n[nH]c12 + [H]; 4.380
C-C: C[CH]C + [CH]=Cc1cnnnc1Cc1cccc2c(CCF)n[nH]c12; 4.384
C-H: [CH2]C(C)C=Cc1cnnnc1Cc1cccc2c(CCF)n[nH]c12 + [H]; 4.448
C-H: CC(C)C=Cc1[c]nnnc1Cc1cccc2c(CCF)n[nH]c12 + [H]; 4.625
C-H: CC(C)[C]=Cc1cnnnc1Cc1cccc2c(CCF)n[nH]c12 + [H]; 4.685
C-C: CC(C)C=Cc1cnnnc1Cc1cccc2[c]n[nH]c12 + [CH2]CF; 4.793
C-H: CC(C)C=Cc1cnnnc1Cc1[c]ccc2c(CCF)n[nH]c12 + [H]; 4.877
C-H: CC(C)C=Cc1cnnnc1Cc1c[c]cc2c(CCF)n[nH]c12 + [H]; 4.912
C-F: [CH2]Cc1n[nH]c2c(Cc3nnncc3C=CC(C)C)cccc12 + [F]; 4.924
C-H: CC(C)C=Cc1cnnnc1Cc1cc[c]c2c(CCF)n[nH]c12 + [H]; 4.953
C-C: [CH]=CC(C)C + FCCc1n[nH]c2c(Cc3[c]cnnn3)cccc12; 5.086

CC(C)CC(CN)C1CCCC1N(C)CN:

C-N: C[N]C1CCCC1C(CN)CC(C)C + [CH2]N; 3.125
C-N: CC(C)CC(CN)C1[CH]CCC1 + C[N]CN; 3.268
C-N: CC(C)CC(CN)C1CCCC1[N]CN + [CH3]; 3.309
C-C: CC(C)C[CH]C1CCCC1N(C)CN + [CH2]N; 3.375
C-N: [CH2]N(C)C1CCCC1C(CN)CC(C)C + [NH2]; 3.476
C-C: CC(C)C[CH]CN + CN(CN)C1[CH]CCC1; 3.613
C-N: [CH2]C(CC(C)C)C1CCCC1N(C)CN + [NH2]; 3.667
C-C: [CH2]C(C)C + CN(CN)C1CCCC1[CH]CN; 3.741
C-C: C[CH]C + [CH2]C(CN)C1CCCC1N(C)CN; 3.772
C-C: [CH3] + C[CH]CC(CN)C1CCCC1N(C)CN; 3.804
C-H: CC(C)CC([CH]N)C1CCCC1N(C)CN + [H]; 3.912
C-H: CC(C)CC(CN)C1CCC[C]1N(C)CN + [H]; 3.940
C-H: CC(C)CC(CN)C1CCCC1N(C)[CH]N + [H]; 4.006
C-H: CC(C)CC(CN)[C]1CCCC1N(C)CN + [H]; 4.050
C-H: [CH2]N(CN)C1CCCC1C(CN)CC(C)C + [H]; 4.087
C-H: CC(C)C[C](CN)C1CCCC1N(C)CN + [H]; 4.156
C-H: CC(C)CC(CN)C1CC[CH]C1N(C)CN + [H]; 4.192
C-H: C[C](C)CC(CN)C1CCCC1N(C)CN + [H]; 4.198
C-H: CC(C)CC(CN)C1C[CH]CC1N(C)CN + [H]; 4.208
C-H: CC(C)CC(CN)C1[CH]CCC1N(C)CN + [H]; 4.210
C-H: CC(C)[CH]C(CN)C1CCCC1N(C)CN + [H]; 4.226
N-H: CC(C)CC(C[NH])C1CCCC1N(C)CN + [H]; 4.299
N-H: CC(C)CC(CN)C1CCCC1N(C)C[NH] + [H]; 4.368
C-H: [CH2]C(C)CC(CN)C1CCCC1N(C)CN + [H]; 4.441